Computed isomers (isolated molecules, 298.15 K, from a machine-learned potential, ±1 kJ/mol)

C9H10N2O3:

isomer: enthalpy above the lowest of these (kJ/mol)
- N/C=C/OCc1ccc([N+](=O)[O-])cc1: 16
- N/C=C\OCc1ccc([N+](=O)[O-])cc1: 0

C8H13OP:

- CP(C)[C@@H]1C[C@@H]1/C=C\C=O: 13
- CP(C)[C@@H]1C[C@H]1/C=C\C=O: 8
- CP(C)[C@@H]1C[C@H]1/C=C/C=O: 3
- CP(C)[C@@H]1C[C@@H]1/C=C/C=O: 0

C13H17N5O2S:

- O=[N+]([O-])[C@@H]1CN[C@@H]2SCNC[C@@H]2[C@@H]1/C=N\c1cccnc1: 31
- O=[N+]([O-])[C@@H]1CN[C@@H]2SCNC[C@H]2[C@@H]1/C=N\c1cccnc1: 4
- O=[N+]([O-])[C@@H]1CN[C@@H]2SCNC[C@H]2[C@@H]1/C=N/c1cccnc1: 2
- O=[N+]([O-])[C@@H]1CN[C@@H]2SCNC[C@@H]2[C@H]1/C=N/c1cccnc1: 0